Relaxed molecules, calculated positions (Å). Atoms in the order of the SMILES, hydrogens last

# CC(=O)C(=O)Cc1ccc(Cl)cc1

22
CC(=O)C(=O)Cc1ccc(Cl)cc1
C -0.449 -3.022 -1.582
C 0.481 -1.876 -1.332
O 0.904 -1.138 -2.193
C 0.929 -1.663 0.125
O 0.693 -2.515 0.951
C 1.625 -0.360 0.436
C 0.587 0.733 0.549
C 0.321 1.586 -0.520
C -0.653 2.571 -0.419
C -1.371 2.693 0.763
Cl -2.585 3.921 0.899
C -1.132 1.848 1.838
C -0.153 0.869 1.722
H -0.001 -3.946 -1.223
H -1.365 -2.876 -1.010
H -0.669 -3.084 -2.643
H 2.155 -0.488 1.377
H 2.328 -0.125 -0.360
H 0.875 1.474 -1.442
H -0.856 3.238 -1.243
H -1.703 1.958 2.748
H 0.037 0.205 2.555

# C=C(C)c1ccc(C)o1

19
C=C(C)c1ccc(C)o1
C 2.186 -1.074 0.741
C 1.300 -0.136 1.098
C 1.461 0.696 2.336
C 0.116 0.141 0.304
C -0.905 1.027 0.469
C -1.788 0.842 -0.641
C -1.245 -0.141 -1.403
C -1.653 -0.795 -2.667
O -0.084 -0.579 -0.841
H 2.050 -1.662 -0.154
H 3.061 -1.261 1.346
H 2.372 0.422 2.862
H 0.615 0.558 3.010
H 1.510 1.757 2.087
H -1.012 1.724 1.282
H -2.704 1.368 -0.848
H -2.582 -0.357 -3.022
H -0.892 -0.667 -3.436
H -1.807 -1.864 -2.522

# OB(O)/C=C/C=C/OC(F)(F)F

18
OB(O)/C=C/C=C/OC(F)(F)F
O 0.311 -0.404 4.472
B 0.506 -0.683 3.146
O 1.279 -1.760 2.832
C -0.108 0.162 1.997
C 0.107 -0.136 0.702
C -0.436 0.615 -0.410
C -0.184 0.268 -1.672
O -0.715 1.015 -2.706
C -0.441 0.570 -3.949
F -1.005 1.393 -4.808
F 0.871 0.530 -4.190
F -0.912 -0.660 -4.157
H -0.242 0.362 4.620
H 1.604 -2.206 3.617
H -0.729 1.027 2.214
H 0.726 -0.994 0.461
H -1.059 1.477 -0.212
H 0.426 -0.577 -1.957

# C/C=C/C=N\Cc1ccccc1

25
C/C=C/C=N\Cc1ccccc1
C 1.488 -3.068 1.658
C 1.553 -2.552 0.260
C 0.650 -1.737 -0.297
C 0.815 -1.260 -1.669
N 0.048 -0.494 -2.345
C -1.184 -0.032 -1.708
C -0.958 1.080 -0.709
C 0.057 2.018 -0.895
C 0.236 3.049 0.021
C -0.594 3.156 1.132
C -1.608 2.224 1.323
C -1.784 1.193 0.407
H 0.605 -2.700 2.174
H 2.370 -2.761 2.222
H 1.469 -4.158 1.669
H 2.405 -2.860 -0.339
H -0.200 -1.400 0.282
H 1.723 -1.596 -2.170
H -1.836 0.331 -2.503
H -1.712 -0.854 -1.214
H 0.707 1.933 -1.754
H 1.027 3.771 -0.134
H -0.450 3.955 1.845
H -2.255 2.295 2.185
H -2.572 0.465 0.562

# C=C/C(CCCl)=N\O

16
C=C/C(CCCl)=N\O
C -1.783 1.319 1.079
C -1.072 0.209 1.304
C -0.045 -0.288 0.387
C 0.250 0.456 -0.886
C 1.339 -0.189 -1.715
Cl 1.612 0.775 -3.197
N 0.651 -1.349 0.594
O 0.322 -1.980 1.799
H -1.642 1.927 0.196
H -2.530 1.645 1.786
H -1.242 -0.373 2.196
H 0.541 1.479 -0.642
H -0.663 0.525 -1.480
H 2.282 -0.230 -1.184
H 1.069 -1.190 -2.032
H 0.913 -2.736 1.795

# CSC(=N)CF

12
CSC(=N)CF
C 1.759 1.123 -0.761
S 1.171 -0.554 -0.495
C -0.411 -0.199 0.176
N -0.824 0.989 0.344
C -1.184 -1.450 0.518
F -2.415 -1.114 1.037
H 1.101 1.643 -1.449
H 2.756 1.029 -1.184
H 1.794 1.658 0.183
H -1.761 0.968 0.743
H -1.340 -2.056 -0.374
H -0.645 -2.035 1.263